## Geometry (calculated, isolated molecules, Å, at the energy minimum)

### NC(=O)C[SiH2]CC(=O)O, C4H9NO3Si

Rotational constants (GHz): 2.357, 0.881, 0.719

18
NC(=O)C[SiH2]CC(=O)O C4H9NO3Si
H 1.0650 0.9068 -2.2404
H -1.1555 -0.0416 1.5734
C -1.2501 -1.0247 -1.0543
H 0.5741 -1.9799 -1.5962
H 1.1126 2.4213 0.3415
H -2.5755 -0.9994 -2.3637
C 0.6493 0.9516 1.7881
N -0.4000 0.1946 2.1974
H -0.5078 1.7291 0.1373
O 1.6288 1.1550 2.4823
O -1.6404 -1.2383 -2.3219
H -0.3406 -0.2314 3.1038
O -2.0184 -0.6129 -0.2126
H 2.6046 -0.0331 -0.6323
Si 1.1983 0.3129 -0.8963
C 0.5303 1.5025 0.3861
H 0.3292 -1.7196 0.1504
C 0.1959 -1.2929 -0.8427

### NC(=O)C[SiH2]CO, C3H9NO2Si

Rotational constants (GHz): 3.165, 1.595, 1.217

16
NC(=O)C[SiH2]CO C3H9NO2Si
C 1.0952 -0.1105 -0.9096
H 0.1283 0.9217 2.1438
C 0.1493 1.0148 -0.6150
H -1.8603 1.7406 1.0701
O -1.9682 -1.3427 -0.3403
N 2.4137 0.1454 -0.7408
H -1.1779 -1.4535 -0.8895
H 2.7477 1.0512 -0.4783
H -0.6010 1.0282 -1.4055
H -2.3305 -1.1109 1.6500
H -0.7365 -1.7495 1.2971
H 3.0678 -0.5983 -0.9009
O 0.7023 -1.2194 -1.2514
C -1.4866 -1.0252 0.9646
Si -0.7914 0.7247 0.9995
H 0.6483 1.9833 -0.5938

### NC(=O)C[SiH2]c1ccncc1, C7H10N2OSi

Rotational constants (GHz): 1.608, 0.652, 0.555

21
NC(=O)C[SiH2]c1ccncc1 C7H10N2OSi
H -0.6751 -3.2896 -0.0692
H 2.1935 -1.3443 0.6341
H 0.2653 1.0059 2.6579
H 0.0199 2.5313 -3.1412
N -1.6416 1.5987 -2.3720
O -0.7674 -1.8540 1.9518
C -2.1408 0.9436 -1.3197
C -0.0827 1.0726 -0.0773
C -0.3711 1.9972 -2.2844
C 0.4356 1.7615 -1.1765
H 1.8587 -1.3927 2.3696
Si 0.9763 0.6848 1.4109
C 1.4390 -1.1425 1.3945
H 1.4565 2.1208 -1.1766
H -1.8869 0.1185 0.6421
H 2.2140 1.4862 1.3108
H -3.1736 0.6306 -1.4040
C -1.4165 0.6607 -0.1678
N 0.1723 -2.7902 0.1298
H 0.9359 -2.8393 -0.5147
C 0.1886 -1.9598 1.2020

### NC(=O)[SiH2]CCO, C3H9NO2Si

Rotational constants (GHz): 3.259, 1.510, 1.106

16
NC(=O)[SiH2]CCO C3H9NO2Si
H -1.2503 -0.9490 -1.1461
H 0.4396 0.0367 -2.3983
O -1.5153 -0.2624 -1.7761
O -0.6206 -1.8603 0.3494
H 2.1903 -0.1610 -0.0422
H -0.7332 1.2969 -2.7582
H 0.4432 -0.8323 3.1341
N -0.0173 -1.4292 2.4740
H -0.4984 -2.2511 2.8001
Si 0.9485 0.3881 0.5373
C -0.4170 0.5885 -1.9939
H -0.8892 1.8094 -0.2881
C -0.0004 1.3611 -0.7362
H 1.2945 1.2157 1.7155
H 0.6580 2.1877 -1.0245
C -0.0323 -1.1388 1.1532